# Bonds broken and formed (computed, gas phase, 298.15 K, bond dissociation enthalpies in kJ/mol, machine-learned potential, ±2 kJ/mol)

CC(=O)Cc1cc[nH]c1 + hydrogen bromide (Br) → CC(=O)CBr + pyrrole (c1cc[nH]c1): ΔH 37 kJ/mol
  broken: C-C in CC(=O)Cc1cc[nH]c1 433, Br-H in hydrogen bromide (Br) 365
  formed: C-Br in CC(=O)CBr 262, C-H in pyrrole (c1cc[nH]c1) 499